Computed bond lengths and angles of CCc1ccc([C@@H]2CO2)[nH]1 (gas phase, atoms numbered as in the SMILES, hydrogens last):

bond: length (Å)
- C1-C2: 1.528
- C2-C3: 1.491
- C3:C4: 1.375
- C4:C5: 1.424
- C5:C6: 1.373
- C6-C7: 1.469
- C7-C8: 1.467
- C8-O9: 1.432
- C6:N10: 1.370
- N10:C3: 1.373
- O9-C7: 1.435

angle: value (degrees)
- C1-C2-C3: 113.1
- C2-C3-C4: 131.2
- C2-C3-N10: 121.7
- C4-C3-N10: 107.1
- C3-C4-C5: 107.9
- C4-C5-C6: 107.0
- C5-C6-C7: 131.8
- C5-C6-N10: 107.8
- C7-C6-N10: 120.3
- C6-C7-C8: 121.7
- C6-C7-O9: 115.1
- C8-C7-O9: 59.1
- C7-C8-O9: 59.4
- C8-O9-C7: 61.5